## Calculated tautomers (isolated molecules, 298.15 K, ±1.5 kJ/mol)

{"tautomer_a": "OC1=CCC=CC1=S", "tautomer_b": "O=C1C=CC=CC1S", "delta_h_a_to_b_kj_per_mol": 16, "delta_g_a_to_b_kj_per_mol": 12}
{"tautomer_a": "O=C1CCC=CC1=S", "tautomer_b": "O=C1C=CC=CC1S", "delta_h_a_to_b_kj_per_mol": -12, "delta_g_a_to_b_kj_per_mol": -13}
{"tautomer_a": "OC1=CC=CCC1=S", "tautomer_b": "O=C1C=CC=CC1S", "delta_h_a_to_b_kj_per_mol": 5, "delta_g_a_to_b_kj_per_mol": 3}
{"tautomer_a": "Oc1ccccc1S", "tautomer_b": "O=C1C=CC=CC1S", "delta_h_a_to_b_kj_per_mol": 94, "delta_g_a_to_b_kj_per_mol": 92}
{"tautomer_a": "O=Cc1ccccc1O", "tautomer_b": "O=CC1C=CC=CC1=O", "delta_h_a_to_b_kj_per_mol": 122, "delta_g_a_to_b_kj_per_mol": 116}
{"tautomer_a": "O=CC1=CC=CCC1=O", "tautomer_b": "O=CC1C=CC=CC1=O", "delta_h_a_to_b_kj_per_mol": 14, "delta_g_a_to_b_kj_per_mol": 15}
{"tautomer_a": "C#CC1C=CC=C(O)C1", "tautomer_b": "C#CC1CC=CC(=O)C1", "delta_h_a_to_b_kj_per_mol": -46, "delta_g_a_to_b_kj_per_mol": -46}
{"tautomer_a": "C#CC1C=C(O)C=CC1", "tautomer_b": "C#CC1CC=CC(=O)C1", "delta_h_a_to_b_kj_per_mol": -52, "delta_g_a_to_b_kj_per_mol": -52}
{"tautomer_a": "C#CC1C=CCC(=O)C1", "tautomer_b": "C#CC1CC=CC(=O)C1", "delta_h_a_to_b_kj_per_mol": -17, "delta_g_a_to_b_kj_per_mol": -16}
{"tautomer_a": "C#CC1C=CCC(O)=C1", "tautomer_b": "C#CC1CC=CC(=O)C1", "delta_h_a_to_b_kj_per_mol": -52, "delta_g_a_to_b_kj_per_mol": -51}
{"tautomer_a": "CC1C=CC=C(O)C1", "tautomer_b": "CC1CC=CC(=O)C1", "delta_h_a_to_b_kj_per_mol": -46, "delta_g_a_to_b_kj_per_mol": -46}
{"tautomer_a": "CC1C=C(O)C=CC1", "tautomer_b": "CC1CC=CC(=O)C1", "delta_h_a_to_b_kj_per_mol": -53, "delta_g_a_to_b_kj_per_mol": -53}
{"tautomer_a": "CC1C=CCC(O)=C1", "tautomer_b": "CC1CC=CC(=O)C1", "delta_h_a_to_b_kj_per_mol": -49, "delta_g_a_to_b_kj_per_mol": -49}
{"tautomer_a": "CC1C=CCC(=O)C1", "tautomer_b": "CC1CC=CC(=O)C1", "delta_h_a_to_b_kj_per_mol": -14, "delta_g_a_to_b_kj_per_mol": -13}
{"tautomer_a": "COC1C=CCC(=O)C1", "tautomer_b": "COC1CC=CC(=O)C1", "delta_h_a_to_b_kj_per_mol": -17, "delta_g_a_to_b_kj_per_mol": -16}
{"tautomer_a": "COC1C=CCC(O)=C1", "tautomer_b": "COC1CC=CC(=O)C1", "delta_h_a_to_b_kj_per_mol": -48, "delta_g_a_to_b_kj_per_mol": -48}
{"tautomer_a": "COC1C=C(O)C=CC1", "tautomer_b": "COC1CC=CC(=O)C1", "delta_h_a_to_b_kj_per_mol": -50, "delta_g_a_to_b_kj_per_mol": -53}
{"tautomer_a": "COC1C=CC=C(O)C1", "tautomer_b": "COC1CC=CC(=O)C1", "delta_h_a_to_b_kj_per_mol": -47, "delta_g_a_to_b_kj_per_mol": -50}
{"tautomer_a": "NC1C=CC=C(O)C1", "tautomer_b": "NC1CC=CC(=O)C1", "delta_h_a_to_b_kj_per_mol": -48, "delta_g_a_to_b_kj_per_mol": -48}
{"tautomer_a": "NC1C=CCC(O)=C1", "tautomer_b": "NC1CC=CC(=O)C1", "delta_h_a_to_b_kj_per_mol": -48, "delta_g_a_to_b_kj_per_mol": -48}
{"tautomer_a": "NC1C=CCC(=O)C1", "tautomer_b": "NC1CC=CC(=O)C1", "delta_h_a_to_b_kj_per_mol": -16, "delta_g_a_to_b_kj_per_mol": -15}
{"tautomer_a": "NC1C=C(O)C=CC1", "tautomer_b": "NC1CC=CC(=O)C1", "delta_h_a_to_b_kj_per_mol": -51, "delta_g_a_to_b_kj_per_mol": -51}
{"tautomer_a": "NCC1C=C(O)C=CC1", "tautomer_b": "NCC1CC=CC(=O)C1", "delta_h_a_to_b_kj_per_mol": -51, "delta_g_a_to_b_kj_per_mol": -52}
{"tautomer_a": "NCC1C=CC=C(O)C1", "tautomer_b": "NCC1CC=CC(=O)C1", "delta_h_a_to_b_kj_per_mol": -46, "delta_g_a_to_b_kj_per_mol": -47}
{"tautomer_a": "NCC1C=CCC(O)=C1", "tautomer_b": "NCC1CC=CC(=O)C1", "delta_h_a_to_b_kj_per_mol": -43, "delta_g_a_to_b_kj_per_mol": -43}
{"tautomer_a": "NCC1C=CCC(=O)C1", "tautomer_b": "NCC1CC=CC(=O)C1", "delta_h_a_to_b_kj_per_mol": -13, "delta_g_a_to_b_kj_per_mol": -12}
{"tautomer_a": "OC1=CC=CC(CF)C1", "tautomer_b": "O=C1C=CCC(CF)C1", "delta_h_a_to_b_kj_per_mol": -45, "delta_g_a_to_b_kj_per_mol": -45}
{"tautomer_a": "O=C1CC=CC(CF)C1", "tautomer_b": "O=C1C=CCC(CF)C1", "delta_h_a_to_b_kj_per_mol": -14, "delta_g_a_to_b_kj_per_mol": -13}
{"tautomer_a": "OC1=CC(CF)CC=C1", "tautomer_b": "O=C1C=CCC(CF)C1", "delta_h_a_to_b_kj_per_mol": -47, "delta_g_a_to_b_kj_per_mol": -48}
{"tautomer_a": "OC1=CC(CF)C=CC1", "tautomer_b": "O=C1C=CCC(CF)C1", "delta_h_a_to_b_kj_per_mol": -46, "delta_g_a_to_b_kj_per_mol": -45}
{"tautomer_a": "OC1=CC=CC(F)C1", "tautomer_b": "O=C1C=CCC(F)C1", "delta_h_a_to_b_kj_per_mol": -44, "delta_g_a_to_b_kj_per_mol": -44}
{"tautomer_a": "OC1=CC(F)CC=C1", "tautomer_b": "O=C1C=CCC(F)C1", "delta_h_a_to_b_kj_per_mol": -50, "delta_g_a_to_b_kj_per_mol": -50}
{"tautomer_a": "OC1=CC(F)C=CC1", "tautomer_b": "O=C1C=CCC(F)C1", "delta_h_a_to_b_kj_per_mol": -46, "delta_g_a_to_b_kj_per_mol": -46}
{"tautomer_a": "O=C1CC=CC(F)C1", "tautomer_b": "O=C1C=CCC(F)C1", "delta_h_a_to_b_kj_per_mol": -19, "delta_g_a_to_b_kj_per_mol": -17}
{"tautomer_a": "O=C1CC=CC(O)C1", "tautomer_b": "O=C1C=CCC(O)C1", "delta_h_a_to_b_kj_per_mol": -18, "delta_g_a_to_b_kj_per_mol": -16}
{"tautomer_a": "OC1=CC=CC(O)C1", "tautomer_b": "O=C1C=CCC(O)C1", "delta_h_a_to_b_kj_per_mol": -43, "delta_g_a_to_b_kj_per_mol": -43}
{"tautomer_a": "OC1=CC(O)CC=C1", "tautomer_b": "O=C1C=CCC(O)C1", "delta_h_a_to_b_kj_per_mol": -45, "delta_g_a_to_b_kj_per_mol": -45}
{"tautomer_a": "OC1=CC(O)C=CC1", "tautomer_b": "O=C1C=CCC(O)C1", "delta_h_a_to_b_kj_per_mol": -45, "delta_g_a_to_b_kj_per_mol": -45}
{"tautomer_a": "OC1=CC=CC(S)C1", "tautomer_b": "O=C1C=CCC(S)C1", "delta_h_a_to_b_kj_per_mol": -39, "delta_g_a_to_b_kj_per_mol": -39}
{"tautomer_a": "OC1=CC(S)C=CC1", "tautomer_b": "O=C1C=CCC(S)C1", "delta_h_a_to_b_kj_per_mol": -41, "delta_g_a_to_b_kj_per_mol": -41}
{"tautomer_a": "OC1=CC(S)CC=C1", "tautomer_b": "O=C1C=CCC(S)C1", "delta_h_a_to_b_kj_per_mol": -44, "delta_g_a_to_b_kj_per_mol": -45}
{"tautomer_a": "O=C1CC=CC(S)C1", "tautomer_b": "O=C1C=CCC(S)C1", "delta_h_a_to_b_kj_per_mol": -14, "delta_g_a_to_b_kj_per_mol": -12}
{"tautomer_a": "O=C1C=CN=CC1", "tautomer_b": "O=c1cc[nH]cc1", "delta_h_a_to_b_kj_per_mol": -67, "delta_g_a_to_b_kj_per_mol": -62}
{"tautomer_a": "Oc1ccncc1", "tautomer_b": "O=c1cc[nH]cc1", "delta_h_a_to_b_kj_per_mol": 13, "delta_g_a_to_b_kj_per_mol": 14}